# Geometry (calculated, gas phase, Å, at the energy minimum)

26
C8H13N3OS
O 1.064 -0.730 -1.853
N -0.126 -2.147 -4.529
C -1.796 -1.000 0.201
H -2.418 -1.614 -0.448
H -1.429 1.173 1.884
C 2.951 1.747 1.142
H 2.997 1.999 0.085
C -2.019 0.483 -0.067
C -0.319 -1.375 0.030
C -1.145 1.344 0.841
H 0.355 -0.711 1.950
H 1.620 -0.736 0.724
H 3.269 0.718 1.290
C 0.573 -0.492 0.902
H 0.635 1.253 -0.354
H -3.071 0.732 0.080
H -1.299 2.403 0.634
H -0.194 -2.422 0.325
C 0.110 -1.326 -1.418
C 0.329 0.996 0.662
H 3.620 2.404 1.693
N -0.385 -2.103 -3.438
H -2.078 -1.225 1.232
N -0.751 -2.115 -2.242
H -1.788 0.707 -1.114
S 1.295 2.034 1.788
SMILES: CS[C@@H]1CCC[C@@H](C(=O)N=[N+]=[N-])C1

25
C8H14O2S
H -1.886 0.009 1.916
S -2.301 -1.571 -0.433
C -0.141 0.048 -1.068
H -2.135 1.101 0.561
O 2.236 -1.034 -0.020
H -0.773 -3.431 -0.512
H 1.302 2.645 0.718
C -0.242 1.372 1.550
H 1.415 1.478 -1.479
C -0.882 -0.583 0.108
H 3.811 0.374 0.771
H -0.621 2.142 2.222
C 0.993 0.964 -0.610
H -0.854 0.642 -1.645
H 0.466 0.770 2.129
H 0.254 -0.726 -1.725
O 3.113 0.965 0.459
C -1.388 0.485 1.072
C 2.142 0.167 -0.035
H -0.206 -1.255 0.642
H -0.899 -2.635 -2.099
H -0.219 2.664 -0.164
C 0.480 2.020 0.375
H -2.215 -3.661 -1.517
C -1.449 -2.951 -1.216
SMILES: CS[C@@H]1CCC[C@@H](C(=O)O)C1

25
C8H14O2S
C -0.540 1.709 0.806
H 1.294 -0.924 -0.492
H -0.314 1.529 1.862
H -2.168 1.389 -0.560
H 3.273 0.086 -0.891
C 3.168 1.167 -0.932
H -0.529 2.789 0.653
H 4.149 1.618 -0.810
C -0.829 -2.525 -0.057
H 2.761 1.465 -1.897
S 2.138 1.793 0.406
H 0.769 -0.690 1.174
H -0.088 -4.065 -0.811
C 0.545 1.058 -0.044
H -1.760 -0.653 1.677
C -1.933 -0.386 0.633
H -1.037 -0.827 -1.279
H -2.671 1.583 1.109
H 0.364 1.300 -1.096
C 0.534 -0.456 0.132
H -2.909 -0.790 0.364
C -0.848 -1.029 -0.220
O -0.066 -3.119 -1.003
O -1.390 -3.152 0.803
C -1.911 1.129 0.471
SMILES: CS[C@@H]1CCC[C@H](C(=O)O)C1

34
C11H22S
H 1.084 -0.411 -4.522
H -0.007 -1.623 2.878
S 1.770 0.419 -2.424
C 0.116 -0.245 0.393
C 0.781 1.503 -1.344
H -2.335 -1.165 -0.726
H 0.440 1.217 1.952
C 1.709 2.156 -0.323
H -1.544 0.374 2.593
H 1.400 -0.242 2.142
H -2.516 -2.505 0.396
H 0.177 1.053 -4.113
H -1.004 0.301 -1.387
C 1.019 0.465 1.406
C 0.563 0.112 -3.724
H 0.301 -2.706 1.517
H -0.976 1.537 -0.145
H -1.100 -2.428 -0.657
H -1.250 -2.754 2.360
H 1.142 2.943 0.182
H 0.369 2.273 -1.999
C -0.366 0.775 -0.642
C -0.459 -2.092 2.005
H 2.548 2.633 -0.832
H 2.823 0.400 0.236
C -1.789 -1.829 -0.057
H -0.259 -0.509 -3.376
H -2.515 0.540 1.127
H 2.818 1.661 1.455
C 2.195 1.154 0.716
H 0.741 -0.972 -0.140
H -2.809 -0.796 2.234
C -1.036 -1.061 1.032
C -2.029 -0.177 1.788
SMILES: CS[C@@H]1CCC[C@@H](C(C)(C)C)C1

34
C11H22S
H 1.126 -2.839 -4.098
H -1.027 1.585 -2.404
H 1.524 -2.416 -2.429
H -0.951 -0.739 0.814
H -2.926 0.288 -0.397
H 0.821 -1.918 1.959
C 1.709 1.380 1.476
H 1.205 2.344 1.403
H 0.682 0.460 3.856
H 2.127 -1.029 2.746
C -1.214 1.331 0.378
H 0.962 0.622 -1.134
C 0.721 -2.467 -3.160
C -0.022 0.487 3.022
H -0.606 2.199 0.106
H -0.777 -0.283 3.195
H -0.052 -3.151 -2.814
C -2.262 1.101 -0.706
H -2.385 0.536 -2.794
C -0.711 -0.468 -1.881
H 2.293 1.230 0.568
C 1.499 -1.069 1.855
C 0.339 -0.215 -0.805
H -2.884 1.990 -0.820
C -1.623 0.741 -2.042
S 0.020 -0.843 -3.498
H -1.715 1.572 1.315
C -0.305 0.110 0.548
H 2.152 -1.256 1.004
H -1.320 -1.334 -1.599
H -0.514 1.458 3.039
H 0.988 -1.085 -0.720
C 0.718 0.239 1.705
H 2.408 1.436 2.312
SMILES: CS[C@@H]1CCC[C@H](C(C)(C)C)C1

27
C9H16OS
H -2.204 -1.022 -3.384
C 1.704 0.667 0.827
H -1.756 1.631 -0.747
C -2.174 -0.516 -2.423
H -0.076 -3.271 2.539
H -0.724 -2.780 0.948
H 2.423 2.404 -0.233
C 0.609 -1.358 1.865
C 0.659 -0.430 0.667
C 0.306 2.216 -0.573
H -2.300 -1.257 -1.636
H 1.489 1.223 1.742
H 1.986 1.062 -1.273
O 0.917 -0.984 2.976
H 0.884 -1.027 -0.222
H 2.691 0.222 0.956
H 0.058 2.825 0.301
H -0.996 0.741 1.379
C -0.778 1.147 -0.712
C 1.690 1.608 -0.373
H -2.984 0.210 -2.380
S -0.577 0.307 -2.315
C -0.735 0.183 0.474
H 0.943 -3.305 1.085
H 0.289 2.871 -1.444
C 0.146 -2.769 1.603
H -1.488 -0.598 0.354
SMILES: CS[C@@H]1CCC[C@@H](C(C)=O)C1